Bonds broken and formed, calculated (isolated molecules, 298.15 K, bond dissociation enthalpies in kcal/mol, from a machine-learned potential, ±0.5 kcal/mol)

Fc1nnoc1Cl + Br (hydrogen bromide) → Clc1onnc1Br + F (hydrogen fluoride): ΔH -7.6 kcal/mol
  broken: C-F in Fc1nnoc1Cl 128.3, Br-H in Br (hydrogen bromide) 87.2
  formed: C-Br in Clc1onnc1Br 86.8, F-H in F (hydrogen fluoride) 136.3

Fc1nnon1 + Br (hydrogen bromide) → Brc1nnon1 + F (hydrogen fluoride): ΔH -4.6 kcal/mol
  broken: C-F in Fc1nnon1 130.4, Br-H in Br (hydrogen bromide) 87.2
  formed: C-Br in Brc1nnon1 85.9, F-H in F (hydrogen fluoride) 136.3

Fc1nsc(F)n1 + Br (hydrogen bromide) → Fc1nc(Br)ns1 + F (hydrogen fluoride): ΔH -0.8 kcal/mol
  broken: C-F in Fc1nsc(F)n1 128.1, Br-H in Br (hydrogen bromide) 87.2
  formed: C-Br in Fc1nc(Br)ns1 79.8, F-H in F (hydrogen fluoride) 136.3